Calculated positions (Å), a relaxed molecule. Atoms in no particular order

| atom | x (Å) | y (Å) | z (Å) |
| --- | --- | --- | --- |
| H1 | -0.558 | -0.527 | 3.167 |
| C2 | 0.463 | -0.885 | 3.009 |
| C3 | -0.511 | 2.537 | -0.720 |
| C4 | -0.629 | 3.286 | -1.879 |
| F5 | -1.254 | -4.626 | 1.464 |
| N6 | 0.632 | -1.532 | 1.726 |
| H7 | -1.655 | -2.786 | 0.811 |
| N8 | -0.289 | 4.198 | -5.249 |
| H9 | 0.817 | -3.338 | 0.718 |
| H10 | 1.283 | -0.067 | -1.936 |
| C11 | 0.599 | 1.590 | -3.081 |
| C12 | 0.369 | -2.947 | 1.633 |
| C13 | 0.477 | -0.781 | 0.587 |
| H14 | 0.703 | -1.594 | 3.796 |
| F15 | -1.681 | -2.939 | 2.790 |
| H16 | -0.945 | 2.907 | 0.199 |
| C17 | -0.080 | 2.812 | -3.071 |
| H18 | 1.042 | 1.234 | -3.999 |
| H19 | 0.600 | -1.350 | -0.328 |
| C20 | 0.221 | 0.542 | 0.532 |
| C21 | -0.195 | 3.579 | -4.275 |
| C22 | -1.106 | -3.286 | 1.608 |
| H23 | 1.144 | -0.038 | 3.074 |
| C24 | 0.718 | 0.853 | -1.915 |
| C25 | 0.150 | 1.300 | -0.713 |
| H26 | -1.147 | 4.234 | -1.869 |
| H27 | 0.016 | 1.090 | 1.442 |
| H28 | 0.818 | -3.464 | 2.480 |

Bonds of each atom but hydrogen, with their lengths:
C2: H1 1.093, N6 1.447, H14 1.086, H23 1.089
C3: C4 1.385, H16 1.082, C25 1.403
C4: C3 1.385, C17 1.395, H26 1.080
F5: C22 1.356
N6: C2 1.447, C12 1.442, C13 1.373
N8: C21 1.158
C11: C17 1.398, H18 1.080, C24 1.385
C12: N6 1.442, H9 1.091, C22 1.514, H28 1.089
C13: N6 1.373, H19 1.084, C20 1.349
F15: C22 1.359
C17: C4 1.395, C11 1.398, C21 1.432
C20: C13 1.349, C25 1.459, H27 1.082
C21: N8 1.158, C17 1.432
C22: F5 1.356, H7 1.089, C12 1.514, F15 1.359
C24: H10 1.080, C11 1.385, C25 1.403
C25: C3 1.403, C20 1.459, C24 1.403

Double bond: C13=C20
Triple bond: N8#C21
Aromatic bonds: C3:C4, C3:C25, C4:C17, C11:C17, C11:C24, C24:C25

SMILES: CN(/C=C/c1ccc(C#N)cc1)CC(F)F

Atoms in the order of the SMILES: C2, N6, C13, C20, C25, C24, C11, C17, C21, N8, C4, C3, C12, C22, F5, F15